# Calculated reaction thermochemistry (gas phase, 298.15 K, from a machine-learned potential, ±0.02 eV)

reaction: heat of reaction (eV)
COOC(Cl)B(O)O + Cl -> COOCB(O)O + ClCl: 1.338
ClCOOCBr + Cl -> COOCBr + ClCl: 1.281
CNC(=O)COOC + O -> COOCC(=O)O + CN: 0.402